## Geometry (computed, isolated molecules, Å, at the energy minimum)

### C#CCC(=O)CC(=O)c1ccccc1, C12H10O2

Rotational constants (GHz): 1.376, 0.390, 0.369

24
C#CCC(=O)CC(=O)c1ccccc1 C12H10O2
C 0.8292 -1.3953 0.6436
O 1.6222 0.8409 0.8004
C -0.4809 -0.3934 3.0371
C 0.9261 0.0516 0.1939
O 2.3648 -2.3855 2.1673
H 1.3397 -2.0368 -0.0748
H -1.7654 1.6563 -4.1491
H -0.5103 3.2860 -2.7750
H 1.5459 0.0739 3.2649
H 1.0505 -1.4117 4.0762
C -0.5182 2.2409 -2.5007
H 0.7354 2.5071 -0.7676
H -0.2209 -1.6896 0.6853
C -1.6302 -0.0632 2.8877
H -1.7823 -0.7352 -3.5237
H -2.6410 0.2401 2.7708
C -0.5470 -0.4504 -1.7946
C 0.1640 0.4648 -1.0179
C 0.1769 1.8139 -1.3797
C 0.9097 -0.8090 3.1810
H -0.5618 -1.4980 -1.5305
C -1.2253 1.3229 -3.2742
C -1.2372 -0.0217 -2.9228
C 1.4560 -1.6085 2.0024

### O=C(Oc1ccc2ccccc2c1)c1ccccc1, C17H12O2

Rotational constants (GHz): 1.477, 0.152, 0.145

31
O=C(Oc1ccc2ccccc2c1)c1ccccc1 C17H12O2
O -0.3706 1.5273 -1.5787
H -1.7234 1.8401 2.1086
C 3.2782 -3.3445 -0.7875
C -2.9864 4.5772 -0.3132
C -2.0796 2.6068 1.4380
H 4.2830 -3.0800 -1.0892
H -3.2645 3.5997 2.9215
H 1.2946 -6.0348 -0.2508
C 2.7303 -0.9403 -0.5574
H 3.7370 -0.6849 -0.8594
C -2.1237 3.5912 -0.7697
C 1.5846 -4.9955 -0.3111
C -0.7476 1.5769 -0.4391
H 3.6022 -5.4431 -0.9461
C 1.8325 0.0483 -0.2596
H -4.0695 5.3476 1.3717
H -3.3378 5.3419 -0.9906
C 1.0455 -2.6460 -0.0825
H -0.3272 -4.2673 0.2984
C 0.5259 -0.3083 0.1295
C -1.6695 2.6053 0.1054
H -0.8813 -1.8452 0.5294
O -0.3742 0.6825 0.5144
C 0.1284 -1.6096 0.2221
H 2.1026 1.0914 -0.3227
C 2.8977 -4.6592 -0.7068
C 0.6796 -4.0120 -0.0044
C -3.3970 4.5796 1.0167
H -1.7901 3.5668 -1.7967
C 2.3642 -2.3079 -0.4798
C -2.9441 3.5961 1.8898